## Conformers (calculated, gas phase, atoms numbered as in the SMILES, hydrogens last, machine-learned potential, ±0.1 kcal/mol)

### C=C(C)/C=C\[C@@H](C=O)c1ccc(Cl)cc1

conformer: shape, relative energy (kcal/mol)
1: C1-C2-C4-C5 47°; C4-C5-C6-C7 137°; C5-C6-C7-O8 8°; C5-C6-C9-C10 130°, 0.00
2: C1-C2-C4-C5 -46°; C4-C5-C6-C7 105°; C5-C6-C7-O8 -114°; C5-C6-C9-C10 21°, 0.35
3: C1-C2-C4-C5 -50°; C4-C5-C6-C7 105°; C5-C6-C7-O8 -2°; C5-C6-C9-C10 109°, 0.43
4: C1-C2-C4-C5 178°; C4-C5-C6-C7 157°; C5-C6-C7-O8 4°; C5-C6-C9-C10 155°, 0.46

### O=C(N[C@@H]1CNCC[C@@H]2CCOC[C@@H]21)c1ccccc1

1: O1-C2-N3-C4 -7°; C2-N3-C4-C5 -134°; O1-C2-C15-C16 -158°; C8 on C9 axial; C4 on C14 equatorial; hydrogen bond N3-H···N6 2.17 Å, 0.00
2: O1-C2-N3-C4 -7°; C2-N3-C4-C5 -135°; O1-C2-C15-C16 -164°; C8 on C9 axial; C4 on C14 equatorial; hydrogen bond N3-H···N6 2.18 Å, 0.01
3: O1-C2-N3-C4 -8°; C2-N3-C4-C5 -132°; O1-C2-C15-C16 -161°; hydrogen bond N3-H···N6 2.16 Å, 3.41
4: O1-C2-N3-C4 -12°; C2-N3-C4-C5 -133°; O1-C2-C15-C16 -19°; hydrogen bond N3-H···N6 2.17 Å, 3.65
5: O1-C2-N3-C4 0°; C2-N3-C4-C5 -150°; O1-C2-C15-C16 25°; C8 on C9 axial; C4 on C14 equatorial, 5.38

### O=C(N[C@@H]1CNCC[C@H]2CCOC[C@@H]21)c1ccccc1

1: O1-C2-N3-C4 5°; C2-N3-C4-C5 64°; O1-C2-C15-C16 151°; C8 on C9 equatorial; C4 on C14 equatorial, 0.00
2: O1-C2-N3-C4 -3°; C2-N3-C4-C5 -134°; O1-C2-C15-C16 -155°, 0.07
3: O1-C2-N3-C4 -1°; C2-N3-C4-C5 -154°; O1-C2-C15-C16 22°; C8 on C9 equatorial; C4 on C14 equatorial, 0.75
4: O1-C2-N3-C4 -3°; C2-N3-C4-C5 -134°; O1-C2-C15-C16 -156°; C8 on C9 equatorial; C4 on C14 equatorial, 1.25
5: O1-C2-N3-C4 -1°; C2-N3-C4-C5 -138°; O1-C2-C15-C16 155°; C8 on C9 equatorial; C4 on C14 equatorial, 1.27

### C[Si](C)(C)c1cc2nc(OCCO)nnc2nn1

1: C1-Si2-C5-C6 0°; N8-C9-O10-C11 1°; C9-O10-C11-C12 85°; O10-C11-C12-O13 62°; C11-C12-O13-H33 -57°, 0.00
2: C1-Si2-C5-C6 -4°; N8-C9-O10-C11 -9°; C9-O10-C11-C12 76°; O10-C11-C12-O13 -95°; C11-C12-O13-H33 43°; hydrogen bond O13-H···N8 1.96 Å, 0.04
3: C1-Si2-C5-C6 -180°; N8-C9-O10-C11 1°; C9-O10-C11-C12 178°; O10-C11-C12-O13 -64°; C11-C12-O13-H33 62°, 0.14
4: C1-Si2-C5-C6 120°; N8-C9-O10-C11 -177°; C9-O10-C11-C12 176°; O10-C11-C12-O13 -63°; C11-C12-O13-H33 61°, 0.23